# Computed conformers (isolated molecules, atoms numbered as in the SMILES, hydrogens last, ±0.4 kJ/mol)

## C[Si](C)(C)c1ccc(CO)cc1

conformer: shape | relative energy (kJ/mol)
- 1: C1-Si2-C5-C6 173°; C7-C8-C9-O10 -49°; C8-C9-O10-H26 -55° | 0.0
- 2: C1-Si2-C5-C6 2°; C7-C8-C9-O10 24°; C8-C9-O10-H26 -171° | 4.2

## COC(=C=O)CCCO

- 1: C1-O2-C3-C4 -6°; O2-C3-C6-C7 -79°; C3-C6-C7-C8 49°; C6-C7-C8-O9 54°; C7-C8-O9-H19 -78° | 0.0
- 2: C1-O2-C3-C4 5°; O2-C3-C6-C7 -63°; C3-C6-C7-C8 -63°; C6-C7-C8-O9 -60°; C7-C8-O9-H19 174° | 2.4
- 3: C1-O2-C3-C4 -2°; O2-C3-C6-C7 61°; C3-C6-C7-C8 65°; C6-C7-C8-O9 59°; C7-C8-O9-H19 69° | 4.9
- 4: C1-O2-C3-C4 0°; O2-C3-C6-C7 -63°; C3-C6-C7-C8 176°; C6-C7-C8-O9 61°; C7-C8-O9-H19 -179° | 4.9
- 5: C1-O2-C3-C4 -1°; O2-C3-C6-C7 -60°; C3-C6-C7-C8 -64°; C6-C7-C8-O9 -178°; C7-C8-O9-H19 -178° | 8.0

## CC/C=C/C=C/C=C/C(C)(C)C

- 1: C1-C2-C3-C4 -119°; C3-C4-C5-C6 180°; C5-C6-C7-C8 180°; C7-C8-C9-C10 122° | 0.0
- 2: C1-C2-C3-C4 0°; C3-C4-C5-C6 -180°; C5-C6-C7-C8 -180°; C7-C8-C9-C10 0° | 0.6
- 3: C1-C2-C3-C4 120°; C3-C4-C5-C6 -31°; C5-C6-C7-C8 179°; C7-C8-C9-C10 -2° | 13.2
- 4: C1-C2-C3-C4 -117°; C3-C4-C5-C6 -31°; C5-C6-C7-C8 179°; C7-C8-C9-C10 -2° | 13.2
- 5: C1-C2-C3-C4 -1°; C3-C4-C5-C6 180°; C5-C6-C7-C8 -31°; C7-C8-C9-C10 1° | 13.8

## CC/C=C/C=C/C=C\C(C)(C)C

- 1: C1-C2-C3-C4 -119°; C3-C4-C5-C6 -180°; C5-C6-C7-C8 -180°; C7-C8-C9-C10 -180° | 0.0
- 2: C1-C2-C3-C4 0°; C3-C4-C5-C6 -180°; C5-C6-C7-C8 180°; C7-C8-C9-C10 62° | 0.5
- 3: C1-C2-C3-C4 -118°; C3-C4-C5-C6 -180°; C5-C6-C7-C8 180°; C7-C8-C9-C10 0° | 1.9
- 4: C1-C2-C3-C4 -119°; C3-C4-C5-C6 30°; C5-C6-C7-C8 -179°; C7-C8-C9-C10 180° | 12.9
- 5: C1-C2-C3-C4 -119°; C3-C4-C5-C6 -32°; C5-C6-C7-C8 179°; C7-C8-C9-C10 -180° | 12.9

## CC/C=C/C=C\C=C/C(C)(C)C

- 1: C1-C2-C3-C4 -119°; C3-C4-C5-C6 -180°; C5-C6-C7-C8 -180°; C7-C8-C9-C10 -62° | 0.0
- 2: C1-C2-C3-C4 0°; C3-C4-C5-C6 180°; C5-C6-C7-C8 -179°; C7-C8-C9-C10 179° | 0.3
- 3: C1-C2-C3-C4 -119°; C3-C4-C5-C6 -39°; C5-C6-C7-C8 169°; C7-C8-C9-C10 -174° | 12.5
- 4: C1-C2-C3-C4 116°; C3-C4-C5-C6 173°; C5-C6-C7-C8 -69°; C7-C8-C9-C10 -129° | 12.8

## CC/C=C/C=C\C=C\C(C)(C)C

- 1: C1-C2-C3-C4 -118°; C3-C4-C5-C6 -179°; C5-C6-C7-C8 -180°; C7-C8-C9-C10 0° | 0.0
- 2: C1-C2-C3-C4 0°; C3-C4-C5-C6 -180°; C5-C6-C7-C8 180°; C7-C8-C9-C10 -121° | 0.3
- 3: C1-C2-C3-C4 -119°; C3-C4-C5-C6 -43°; C5-C6-C7-C8 175°; C7-C8-C9-C10 -120° | 12.3
- 4: C1-C2-C3-C4 0°; C3-C4-C5-C6 174°; C5-C6-C7-C8 -41°; C7-C8-C9-C10 -119° | 12.6
- 5: C1-C2-C3-C4 -117°; C3-C4-C5-C6 176°; C5-C6-C7-C8 -44°; C7-C8-C9-C10 -2° | 13.1